**Computed geometry (isolated molecules, Å, at the energy minimum)**

CC[C@]12CCCC[C@H]1N2, C8H15N:

Rotational constants (GHz): 3.070, 1.228, 1.034

24
C8H15N
C 1.614 -1.157 -2.205
C 1.471 0.076 -1.319
C 0.454 -0.097 -0.217
C -0.978 -0.292 -0.661
C -1.967 -0.242 0.498
C -1.758 1.027 1.314
C -0.395 1.023 2.003
C 0.717 0.544 1.096
N 0.841 -0.924 0.938
H 0.688 -1.373 -2.735
H 2.397 -1.012 -2.948
H 1.870 -2.035 -1.611
H 1.190 0.938 -1.930
H 2.436 0.316 -0.864
H -1.223 0.501 -1.376
H -1.064 -1.242 -1.191
H -1.826 -1.117 1.134
H -2.984 -0.280 0.106
H -1.825 1.889 0.644
H -2.546 1.143 2.059
H -0.160 2.027 2.360
H -0.426 0.369 2.876
H 1.653 1.086 1.172
H 1.822 -1.172 0.858

CC[C@]12CCCC[C@@H]1N2, C8H15N:

Rotational constants (GHz): 2.379, 1.421, 1.269

24
C8H15N
C -0.800 -1.561 2.156
C 0.081 -1.101 1.000
C -0.279 0.318 0.612
C -1.389 0.407 -0.412
C -0.628 0.323 -1.794
C 0.893 -0.060 -1.765
C 1.791 0.667 -0.691
C 0.738 1.286 0.178
N 0.324 1.259 1.593
H -0.657 -0.907 3.015
H -0.561 -2.580 2.455
H -1.855 -1.532 1.879
H -0.056 -1.771 0.150
H 1.127 -1.152 1.301
H -1.927 1.354 -0.354
H -2.120 -0.396 -0.307
H -1.124 -0.394 -2.449
H -0.722 1.292 -2.287
H 0.976 -1.134 -1.604
H 1.284 0.126 -2.766
H 2.444 1.408 -1.151
H 2.416 -0.055 -0.172
H 0.282 2.120 -0.349
H -0.238 2.086 1.762